Bonds broken and formed (calculated, gas phase, 298.15 K, bond dissociation enthalpies in kJ/mol, ±1.9 kJ/mol)

C=CC=CC1CC1 + F -> FC=CC=CC1CC1 + [H][H]: ΔH 81.5 kJ/mol
  broken: C-H in C=CC=CC1CC1 470.3, F-H in F 570.3
  formed: C-F in FC=CC=CC1CC1 523.7, H-H in [H][H] 435.4

C=CC=CCC + O -> C=C(O)C=CCC + [H][H]: ΔH 59.7 kJ/mol
  broken: C-H in C=CC=CCC 423.7, O-H in O 496.4
  formed: C-O in C=C(O)C=CCC 425.0, H-H in [H][H] 435.4